Conformers of C=CCOC(=O)CC (computed, isolated molecules, atoms numbered as in the SMILES, hydrogens last, machine-learned potential, ±0.4 kJ/mol)

conformer	shape	ΔE (kJ/mol)
1	C1-C2-C3-O4 0°; C2-C3-O4-C5 -179°; C3-O4-C5-O6 0°; O4-C5-C7-C8 180°	0.0
2	C1-C2-C3-O4 124°; C2-C3-O4-C5 179°; C3-O4-C5-O6 0°; O4-C5-C7-C8 -179°	0.1
3	C1-C2-C3-O4 -115°; C2-C3-O4-C5 86°; C3-O4-C5-O6 4°; O4-C5-C7-C8 -171°	0.6
4	C1-C2-C3-O4 -1°; C2-C3-O4-C5 180°; C3-O4-C5-O6 0°; O4-C5-C7-C8 75°	3.4
5	C1-C2-C3-O4 123°; C2-C3-O4-C5 179°; C3-O4-C5-O6 0°; O4-C5-C7-C8 78°	3.6